Molecules relaxed and distorted, calculated positions (Å). Atoms in the order of the SMILES, hydrogens last

Nc1ccc([C@H](O)C(=O)CO)cc1:

Relaxed:
24
positions
N 2.308 -0.280 -3.240
C 1.731 -0.246 -1.972
C 1.032 -1.354 -1.481
C 0.413 -1.305 -0.243
C 0.472 -0.151 0.538
C -0.252 -0.092 1.858
O 0.008 -1.226 2.643
C -1.753 0.048 1.650
O -2.523 -0.691 2.228
C -2.275 1.121 0.728
O -3.667 1.232 0.812
C 1.169 0.949 0.050
C 1.790 0.908 -1.192
H 3.066 0.367 -3.372
H 2.548 -1.200 -3.566
H 0.980 -2.256 -2.077
H -0.109 -2.174 0.132
H 0.064 0.820 2.384
H -0.848 -1.522 2.979
H -1.801 2.072 0.987
H -1.954 0.872 -0.288
H -3.966 0.485 1.344
H 1.239 1.848 0.650
H 2.331 1.773 -1.554

0.440 eV higher:
24
positions
N 2.308 -0.280 -3.240
C 1.731 -0.246 -1.972
C 1.032 -1.354 -1.481
C 0.413 -1.305 -0.243
C 0.472 -0.151 0.538
C -0.252 -0.092 1.858
O 0.008 -1.226 2.643
C -1.753 0.048 1.650
O -2.523 -0.691 2.228
C -2.275 1.121 0.728
O -3.667 1.232 0.812
C 1.169 0.949 0.050
C 1.790 0.908 -1.192
H 2.975 0.289 -3.356
H 2.548 -1.200 -3.566
H 0.980 -2.256 -2.077
H -0.109 -2.174 0.132
H 0.064 0.820 2.384
H -0.848 -1.522 2.979
H -1.801 2.072 0.987
H -1.954 0.872 -0.288
H -3.966 0.485 1.344
H 1.239 1.848 0.650
H 2.331 1.773 -1.554

COO/C=C\C(N)=O:

Relaxed:
15
positions
C 0.064 -1.807 -2.188
O -0.841 -0.864 -1.641
O -0.100 -0.190 -0.592
C -0.778 -0.380 0.577
C -0.572 0.373 1.660
C 0.316 1.549 1.824
N 0.969 2.003 0.722
O 0.445 2.072 2.918
H 0.948 -1.309 -2.583
H 0.349 -2.551 -1.444
H -0.493 -2.275 -2.995
H -1.464 -1.214 0.556
H -1.103 0.096 2.557
H 1.486 2.857 0.821
H 0.775 1.638 -0.192

0.448 eV higher:
15
positions
C 0.064 -1.807 -2.188
O -0.841 -0.864 -1.641
O -0.100 -0.190 -0.592
C -0.778 -0.380 0.577
C -0.572 0.373 1.660
C 0.316 1.549 1.824
N 0.969 2.003 0.722
O 0.434 2.030 2.830
H 0.948 -1.309 -2.583
H 0.349 -2.551 -1.444
H -0.493 -2.275 -2.995
H -1.464 -1.214 0.556
H -1.103 0.096 2.557
H 1.486 2.857 0.821
H 0.775 1.638 -0.192

C=C[C@H](O/C=C/SC)c1ccc([N+](=O)[O-])cc1:

1.374 eV higher:
30
positions
C -2.494 2.722 -1.836
C -1.492 1.871 -2.016
C -1.238 0.605 -1.268
O -2.264 0.434 -0.329
C -2.431 -0.786 0.204
C -1.558 -1.788 0.139
S -2.125 -3.346 0.843
C -0.637 -3.653 1.863
C 0.213 0.681 -0.637
C 1.306 0.103 -1.238
C 2.511 0.169 -0.675
C 2.616 0.856 0.582
N 4.057 0.862 1.218
O 4.919 0.374 0.524
O 4.004 1.421 2.326
C 1.558 1.356 1.215
C 0.288 1.252 0.636
H -2.579 3.668 -2.319
H -3.258 2.494 -1.098
H -0.679 2.157 -2.696
H -1.247 -0.238 -2.039
H -3.222 -0.834 0.884
H -0.736 -1.836 -0.586
H 0.321 -3.679 1.210
H -0.507 -2.857 2.618
H -0.686 -4.654 2.284
H 1.063 -0.396 -2.214
H 3.447 -0.281 -1.141
H 1.702 1.791 2.151
H -0.496 1.651 1.094

Relaxed:
30
positions
C -2.496 2.716 -1.787
C -1.463 1.903 -1.994
C -1.224 0.616 -1.257
O -2.267 0.445 -0.314
C -2.386 -0.776 0.263
C -1.619 -1.855 0.069
S -2.069 -3.379 0.810
C -0.611 -3.664 1.834
C 0.138 0.649 -0.593
C 1.243 0.102 -1.239
C 2.506 0.170 -0.664
C 2.632 0.790 0.568
N 3.960 0.861 1.189
O 4.894 0.351 0.589
O 4.049 1.425 2.270
C 1.549 1.342 1.236
C 0.298 1.272 0.643
H -2.594 3.632 -2.349
H -3.256 2.479 -1.058
H -0.703 2.150 -2.726
H -1.247 -0.217 -1.970
H -3.235 -0.804 0.932
H -0.749 -1.849 -0.573
H 0.288 -3.675 1.223
H -0.527 -2.903 2.606
H -0.735 -4.641 2.297
H 1.118 -0.389 -2.196
H 3.375 -0.251 -1.144
H 1.698 1.814 2.194
H -0.564 1.694 1.139

CC#CCC(=O)C[C@H](O)c1ccc(C)cc1:

1.100 eV higher:
32
positions
C 2.541 0.449 4.462
C 2.333 0.344 3.021
C 2.163 0.270 1.829
C 1.960 0.137 0.389
C 1.639 -1.289 -0.019
O 2.231 -1.823 -0.937
C 0.500 -1.995 0.677
C -0.636 -2.231 -0.338
O -0.237 -3.140 -1.336
C -1.110 -0.904 -0.897
C -1.792 -0.008 -0.068
C -2.167 1.243 -0.534
C -1.797 1.531 -1.941
C -2.277 3.000 -2.336
C -1.209 0.737 -2.665
C -0.831 -0.521 -2.201
H 2.348 -0.505 4.949
H 3.567 0.739 4.681
H 1.876 1.194 4.895
H 1.107 0.748 0.076
H 2.835 0.461 -0.171
H 0.851 -2.962 1.038
H 0.141 -1.409 1.521
H -1.464 -2.702 0.194
H 0.694 -2.970 -1.529
H -2.031 -0.293 0.949
H -2.697 1.922 0.123
H -3.351 3.155 -2.227
H -2.023 3.125 -3.386
H -1.775 3.785 -1.771
H -0.983 1.017 -3.686
H -0.324 -1.213 -2.859

Relaxed:
32
positions
C 2.541 0.449 4.462
C 2.333 0.344 3.021
C 2.163 0.270 1.829
C 1.960 0.137 0.389
C 1.639 -1.289 -0.019
O 2.231 -1.823 -0.937
C 0.500 -1.995 0.677
C -0.636 -2.231 -0.338
O -0.237 -3.140 -1.336
C -1.110 -0.904 -0.897
C -1.792 -0.008 -0.068
C -2.167 1.243 -0.534
C -1.876 1.639 -1.843
C -2.277 3.000 -2.336
C -1.209 0.737 -2.665
C -0.831 -0.521 -2.201
H 2.348 -0.505 4.949
H 3.567 0.739 4.681
H 1.876 1.194 4.895
H 1.107 0.748 0.076
H 2.835 0.461 -0.171
H 0.851 -2.962 1.038
H 0.141 -1.409 1.521
H -1.464 -2.702 0.194
H 0.694 -2.970 -1.529
H -2.031 -0.293 0.949
H -2.697 1.922 0.123
H -3.351 3.155 -2.227
H -2.023 3.125 -3.386
H -1.775 3.785 -1.771
H -0.983 1.017 -3.686
H -0.324 -1.213 -2.859

CC(=O)N[C@H](Cl)CCO:

Relaxed:
19
positions
C 1.277 1.848 2.029
C 0.291 1.829 0.889
O -0.324 2.812 0.530
N 0.134 0.607 0.288
C -0.868 0.401 -0.686
Cl -2.484 0.029 0.089
C -0.521 -0.710 -1.664
C -0.421 -2.097 -1.069
O 0.642 -2.113 -0.112
H 2.038 1.077 1.927
H 0.733 1.681 2.958
H 1.742 2.828 2.076
H 0.589 -0.212 0.658
H -1.046 1.343 -1.195
H 0.429 -0.446 -2.132
H -1.286 -0.730 -2.440
H -1.364 -2.365 -0.591
H -0.216 -2.811 -1.869
H 0.654 -2.972 0.312

2.803 eV higher:
19
positions
C 1.277 1.848 2.029
C 0.291 1.829 0.889
O -0.324 2.812 0.530
N -0.002 0.853 0.178
C -0.868 0.401 -0.686
Cl -2.484 0.029 0.089
C -0.521 -0.710 -1.664
C -0.421 -2.097 -1.069
O 0.642 -2.113 -0.112
H 2.038 1.077 1.927
H 0.733 1.681 2.958
H 1.742 2.828 2.076
H 0.589 -0.212 0.658
H -1.046 1.343 -1.195
H 0.429 -0.446 -2.132
H -1.286 -0.730 -2.440
H -1.364 -2.365 -0.591
H -0.216 -2.811 -1.869
H 0.654 -2.972 0.312

CC#C/C=C/C=C/O:

0.313 eV higher:
16
positions
C 1.896 -1.709 -3.233
C 1.304 -1.329 -1.939
C 0.843 -1.014 -0.911
C 0.260 -0.681 0.396
C -0.435 0.465 0.593
C -0.987 0.835 1.853
C -1.715 1.955 2.005
O -2.280 2.378 3.184
H 1.645 -0.988 -3.954
H 1.495 -2.697 -3.535
H 2.992 -1.781 -3.165
H 0.443 -1.314 1.171
H -0.622 1.132 -0.241
H -0.866 0.162 2.745
H -1.914 2.629 1.206
H -2.057 1.742 3.896

Relaxed:
16
positions
C 1.886 -1.705 -3.234
C 1.311 -1.327 -1.948
C 0.829 -1.000 -0.888
C 0.275 -0.644 0.373
C -0.442 0.477 0.581
C -1.005 0.841 1.859
C -1.710 1.968 2.032
O -2.272 2.391 3.192
H 1.626 -0.977 -4.000
H 1.517 -2.679 -3.552
H 2.971 -1.758 -3.171
H 0.450 -1.324 1.199
H -0.614 1.152 -0.250
H -0.840 0.174 2.700
H -1.898 2.661 1.225
H -2.085 1.751 3.884

CSC/C=C/CC(=O)N=[N+]=[N-]:

2.139 eV higher:
20
positions
C 1.844 -1.275 1.712
S 0.644 -2.470 1.967
C -0.835 -1.423 1.980
C -1.159 -0.949 0.644
C -1.059 0.217 0.268
C -1.164 0.878 -1.078
C 0.133 1.344 -1.658
O 1.134 1.402 -1.145
N -0.127 1.914 -3.027
N 0.843 2.449 -3.396
N 1.759 2.865 -4.018
H 2.820 -1.736 1.566
H 1.620 -0.701 0.750
H 1.875 -0.481 2.477
H -1.721 -2.176 2.357
H -0.726 -0.636 2.742
H -1.474 -1.739 -0.066
H -0.711 1.024 1.112
H -1.568 0.002 -1.783
H -1.967 1.556 -1.196

Relaxed:
20
positions
C 1.832 -1.220 1.681
S 0.622 -2.508 2.021
C -0.887 -1.501 1.987
C -1.162 -0.980 0.619
C -1.015 0.298 0.275
C -1.208 0.810 -1.114
C 0.060 1.390 -1.685
O 1.132 1.407 -1.138
N -0.169 1.927 -2.986
N 0.877 2.396 -3.484
N 1.768 2.839 -4.005
H 2.800 -1.710 1.610
H 1.615 -0.713 0.743
H 1.859 -0.496 2.494
H -1.678 -2.168 2.329
H -0.788 -0.688 2.707
H -1.432 -1.715 -0.132
H -0.711 1.020 1.025
H -1.544 0.018 -1.786
H -1.970 1.593 -1.160